**Enthalpies of isomers, computed (gas phase, 298.15 K)**

C8H12O2 (±0.009 eV):

isomer: enthalpy above the lowest of these (eV)
- CC(=O)O/C(C)=C\C1CC1: 0.000
- CC(=O)O/C(C)=C/C1CC1: 0.031

C9H16N2O (±0.01 eV):

- NC(=O)N1CC[C@@H]2CCCC[C@@H]21: 0.000
- NC(=O)N1CC[C@@H]2CCCC[C@H]21: 0.024

C15H23BN2O4 (±0.04 eV):

- CO[C@@H]1CCC[C@@H]1NC(=O)OB(O)c1cc(C)ccc1CN: 0.000
- CC[C@@]1(O[C@H]2CCCO2)C[C@](C)(B(O)O)Cc2nccnc21: 0.621

C4H11NOSi (±0.007 eV):

- CCC/C([SiH3])=N/O: 0.000
- CCC/C([SiH3])=N\O: 0.022

C11H12N4O3S (±0.013 eV):

- O=C(COCCn1nncc1/C=N\O)c1ccsc1: 0.000
- O=C(COCCn1nncc1/C=N/O)c1ccsc1: 0.056

C11H16O3 (±0.03 eV):

- C=C[C@@H](C[C@H](C=C)C(C)=O)OC(C)=O: 0.000
- C=CC[C@@H](C=C)OC/C=C/C(=O)OC: 1.300

C15H14S (±0.011 eV):

- S/C=C\c1cccc(Cc2ccccc2)c1: 0.000
- S/C=C/c1cccc(Cc2ccccc2)c1: 0.010

C15H14O (±0.011 eV):

- C#C[C@H]1C=C[C@@H](c2ccc(OC)cc2)C=C1: 0.000
- C#C[C@H]1C=C[C@H](c2ccc(OC)cc2)C=C1: 0.012